Effects of one substituent (computed, isolated molecules, 298.15 K, ±2 kJ/mol)

**Bond dissociation enthalpy**

| substituent | molecule | product | bond dissociation enthalpy (kJ/mol) |
| --- | --- | --- | --- |
| phenyl | C=CC1CN(c2ccccc2)CCO1 | C=CC1CN(c2ccccc2)[CH]CO1 + [H] | 382.4 |
| isopropyl | C=CC1CN(C(C)C)CCO1 | C=CC1CN(C(C)C)[CH]CO1 + [H] | 385.0 |
| dimethylamino | C=CC1CN(N(C)C)CCO1 | C=CC1CN(N(C)C)[CH]CO1 + [H] | 389.8 |
| tert-butyl | C=CC1CN(C(C)(C)C)CCO1 | C=CC1CN(C(C)(C)C)[CH]CO1 + [H] | 395.6 |
| methylsulfonyl | C=CC1CN(S(C)(=O)=O)CCO1 | C=CC1CN(S(C)(=O)=O)[CH]CO1 + [H] | 399.7 |
| cyano | C=CC1CN(C#N)CCO1 | C=CC1CN(C#N)[CH]CO1 + [H] | 401.1 |
| trifluoromethyl | C=CC1CN(C(F)(F)F)CCO1 | C=CC1CN(C(F)(F)F)[CH]CO1 + [H] | 403.3 |
| hydroxy | C=CC1CN(O)CCO1 | C=CC1CN(O)[CH]CO1 + [H] | 403.3 |

**Deprotonation enthalpy**

| substituent | molecule | product | deprotonation enthalpy (kJ/mol) |
| --- | --- | --- | --- |
| formyl | NCOC(=O)CC=O | NCOC(=O)[CH-]C=O | 1413.1 |
| cyano | N#CCC(=O)OCN | N#C[CH-]C(=O)OCN | 1419.0 |
| phenyl | NCOC(=O)Cc1ccccc1 | NCOC(=O)[CH-]c1ccccc1 | 1457.4 |
| ethynyl | C#CCC(=O)OCN | C#C[CH-]C(=O)OCN | 1471.4 |
| aminomethyl | NCCC(=O)OCN | NC[CH-]C(=O)OCN | 1522.7 |
| dimethylamino | CN(C)CC(=O)OCN | CN(C)[CH-]C(=O)OCN | 1543.6 |
| cyclopropyl | NCOC(=O)CC1CC1 | NCOC(=O)[CH-]C1CC1 | 1544.1 |
| hydroxy | NCOC(=O)CO | NCOC(=O)[CH-]O | 1547.3 |